Calculated reaction thermochemistry (gas phase, 298.15 K, machine-learned potential, ±0.6 kcal/mol)

reaction: ΔH (kcal/mol)
CC(CCO)CCO ⇌ CC(CC=O)CCO + hydrogen ([H][H]): 14.4
CC(CCO)CCO + chlorine (ClCl) ⇌ OCCC(CCl)CCO + hydrogen chloride (Cl): -28.8
CC(CCO)CN(C)C + methane (C) ⇌ 1-butanol (CCCCO) + CCN(C)C: 7.9
CC(CCO)CN(C)C ⇌ C=CC(C)CN(C)C + water (O): 11.8
CC(CCO)C[N+](=O)[O-] + chlorine (ClCl) ⇌ CC(CCO)C(Cl)[N+](=O)[O-] + hydrogen chloride (Cl): -24.5
CC(CCO)C[N+](=O)[O-] + 3 hydrogen ([H][H]) ⇌ CC(CN)CCO + 2 water (O): -104.5
CC(CCl)CC#N + water (O) ⇌ CC(CO)CC#N + hydrogen chloride (Cl): 5.5
CC(CCl)CC#N + water (O) ⇌ CC(CCl)CC(N)=O: -17.5
CC(CCl)CC(N)=O + methane (C) ⇌ CCC(N)=O + CCCCl: 5.5
CC(CCl)CC(N)=O + methane (C) ⇌ ethane (CC) + NC(=O)CCCCl: 4.3
CC(CCl)CC1CC1 + water (O) ⇌ CC(CO)CC1CC1 + hydrogen chloride (Cl): 7.3
CC(CCl)CC1CC1 + methane (C) ⇌ ethylcyclopropane (CCC1CC1) + CCCCl: 4.9